# Calculated electron affinities of radicals (isolated molecules, 298.15 K, from a machine-learned potential, ±0.5 kcal/mol)

radical	anion	electron affinity (kcal/mol)
C=C[C](C)S(=O)(=O)C1(O)CCCCC1N(N)C[N+](=O)[O-]	C=C[C-](C)S(=O)(=O)C1(O)CCCCC1N(N)C[N+](=O)[O-]	50.3
CP(C)(=O)c1cccc(C([O])=O)c1	CP(C)(=O)c1cccc(C(=O)[O-])c1	90.5
[NH]C(=O)NBr	[NH-]C(=O)NBr	72.7
NC(=O)[N]Br	NC(=O)[N-]Br	66.5
CSc1cocc1C[O]	CSc1cocc1C[O-]	54.1